## Conformers (computed, gas phase, atoms numbered as in the SMILES, hydrogens last, from a machine-learned potential, ±0.4 kJ/mol)

### CC(=O)Oc1cc(-c2ccc(N)cc2)n[nH]1

| conformer | shape | energy above the lowest (kJ/mol) |
| --- | --- | --- |
| 1 | C1-C2-O4-C5 180°; C2-O4-C5-C6 -179°; C6-C7-C8-C9 174°; C10-C11-N12-H23 156°; hydrogen bond N16-H···O3 2.08 Å | 0.00 |
| 2 | C1-C2-O4-C5 180°; C2-O4-C5-C6 -1°; C6-C7-C8-C9 -179°; C10-C11-N12-H23 -156° | 5.82 |
| 3 | C1-C2-O4-C5 0°; C2-O4-C5-C6 -83°; C6-C7-C8-C9 -5°; C10-C11-N12-H23 -157° | 21.94 |
| 4 | C1-C2-O4-C5 -1°; C2-O4-C5-C6 -82°; C6-C7-C8-C9 13°; C10-C11-N12-H23 157° | 22.29 |
| 5 | C1-C2-O4-C5 1°; C2-O4-C5-C6 85°; C6-C7-C8-C9 -165°; C10-C11-N12-H23 27° | 22.31 |

### C=Cc1ncc([C@@H](O)C#C[C@@H]2NCC[C@@H]2[C@@H](Cl)CO)[nH]1

| conformer | shape | energy above the lowest (kJ/mol) |
| --- | --- | --- |
| 1 | C1-C2-C3-N4 0°; C5-C6-C7-O8 74°; C6-C7-O8-H26 55°; C14-C15-C16-Cl17 57°; C15-C16-C18-O19 69°; hydrogen bond N20-H···O19 2.03 Å | 0.00 |
| 2 | C1-C2-C3-N4 0°; C5-C6-C7-O8 -131°; C6-C7-O8-H26 65°; C14-C15-C16-Cl17 61°; C15-C16-C18-O19 178° | 5.11 |
| 3 | C1-C2-C3-N4 -179°; C5-C6-C7-O8 105°; C6-C7-O8-H26 -49°; C14-C15-C16-Cl17 63°; C15-C16-C18-O19 -55° | 6.00 |
| 4 | C1-C2-C3-N4 1°; C5-C6-C7-O8 -138°; C6-C7-O8-H26 80°; C14-C15-C16-Cl17 73°; C15-C16-C18-O19 -52°; hydrogen bond O8-H···O19 1.96 Å | 6.12 |
| 5 | C1-C2-C3-N4 -179°; C5-C6-C7-O8 50°; C6-C7-O8-H26 53°; C14-C15-C16-Cl17 -56°; C15-C16-C18-O19 175° | 7.01 |